Conformers (computed, isolated molecules, atoms numbered as in the SMILES, hydrogens last, from a machine-learned potential, ±0.4 kJ/mol):

O=C(/C=C\CO)CCl:

conformer: shape | ΔE (kJ/mol)
- 1: O1-C2-C3-C4 17°; C3-C4-C5-O6 -71°; C4-C5-O6-H13 72°; O1-C2-C7-Cl8 -135°; hydrogen bond O6-H···O1 2.00 Å | 0.00
- 2: O1-C2-C3-C4 15°; C3-C4-C5-O6 -69°; C4-C5-O6-H13 72°; O1-C2-C7-Cl8 121°; hydrogen bond O6-H···O1 1.99 Å | 0.92
- 3: O1-C2-C3-C4 3°; C3-C4-C5-O6 177°; C4-C5-O6-H13 -180°; O1-C2-C7-Cl8 -131° | 2.62
- 4: O1-C2-C3-C4 16°; C3-C4-C5-O6 -69°; C4-C5-O6-H13 72°; O1-C2-C7-Cl8 2°; hydrogen bond O6-H···O1 1.98 Å | 3.56

O=C(/C=C/CO)CS:

- 1: O1-C2-C3-C4 1°; C3-C4-C5-O6 0°; C4-C5-O6-H13 180°; O1-C2-C7-S8 -1°; C2-C7-S8-H16 2° | 0.00
- 2: O1-C2-C3-C4 -176°; C3-C4-C5-O6 -1°; C4-C5-O6-H13 -67°; O1-C2-C7-S8 96°; C2-C7-S8-H16 -59° | 2.25
- 3: O1-C2-C3-C4 -179°; C3-C4-C5-O6 -2°; C4-C5-O6-H13 -68°; O1-C2-C7-S8 4°; C2-C7-S8-H16 -6° | 3.17
- 4: O1-C2-C3-C4 -179°; C3-C4-C5-O6 125°; C4-C5-O6-H13 -63°; O1-C2-C7-S8 96°; C2-C7-S8-H16 -60° | 3.27
- 5: O1-C2-C3-C4 179°; C3-C4-C5-O6 -1°; C4-C5-O6-H13 178°; O1-C2-C7-S8 -1°; C2-C7-S8-H16 2° | 3.89

O=C(/C=C\CO)CS:

- 1: O1-C2-C3-C4 18°; C3-C4-C5-O6 -69°; C4-C5-O6-H13 71°; O1-C2-C7-S8 104°; C2-C7-S8-H16 -61°; hydrogen bond O6-H···O1 1.97 Å | 0.00
- 2: O1-C2-C3-C4 -14°; C3-C4-C5-O6 70°; C4-C5-O6-H13 -72°; O1-C2-C7-S8 112°; C2-C7-S8-H16 -61°; hydrogen bond O6-H···O1 1.99 Å | 0.95
- 3: O1-C2-C3-C4 16°; C3-C4-C5-O6 -69°; C4-C5-O6-H13 72°; O1-C2-C7-S8 -9°; C2-C7-S8-H16 13°; hydrogen bond O6-H···O1 1.99 Å | 3.02
- 4: O1-C2-C3-C4 0°; C3-C4-C5-O6 180°; C4-C5-O6-H13 -179°; O1-C2-C7-S8 -3°; C2-C7-S8-H16 5° | 4.95
- 5: O1-C2-C3-C4 -20°; C3-C4-C5-O6 72°; C4-C5-O6-H13 -71°; O1-C2-C7-S8 125°; C2-C7-S8-H16 171°; hydrogen bond O6-H···O1 1.99 Å | 9.54

O=C(/C=C\CO)Cc1ccc([N+](=O)[O-])cc1:

- 1: O1-C2-C3-C4 17°; C3-C4-C5-O6 -70°; C4-C5-O6-H21 72°; O1-C2-C7-C8 -109°; C2-C7-C8-C9 65°; hydrogen bond O6-H···O1 1.99 Å | 0.00
- 2: O1-C2-C3-C4 -15°; C3-C4-C5-O6 67°; C4-C5-O6-H21 -72°; O1-C2-C7-C8 1°; C2-C7-C8-C9 105°; hydrogen bond O6-H···O1 1.96 Å | 1.60
- 3: O1-C2-C3-C4 -5°; C3-C4-C5-O6 -44°; C4-C5-O6-H21 67°; O1-C2-C7-C8 118°; C2-C7-C8-C9 -53°; hydrogen bond O6-H···O1 1.84 Å | 2.03
- 4: O1-C2-C3-C4 17°; C3-C4-C5-O6 29°; C4-C5-O6-H21 -61°; O1-C2-C7-C8 -121°; C2-C7-C8-C9 49°; hydrogen bond O6-H···O1 1.81 Å | 2.42

O=C(/C=C\Cc1ccccc1)C[C@@H]1CO1:

- 1: O1-C2-C3-C4 21°; C3-C4-C5-C6 -107°; C4-C5-C6-C7 83°; O1-C2-C12-C13 106°; C2-C12-C13-C14 149° | 0.00
- 2: O1-C2-C3-C4 23°; C3-C4-C5-C6 -108°; C4-C5-C6-C7 77°; O1-C2-C12-C13 104°; C2-C12-C13-C14 149° | 0.03
- 3: O1-C2-C3-C4 -11°; C3-C4-C5-C6 104°; C4-C5-C6-C7 89°; O1-C2-C12-C13 2°; C2-C12-C13-C14 -91° | 0.45
- 4: O1-C2-C3-C4 -13°; C3-C4-C5-C6 104°; C4-C5-C6-C7 85°; O1-C2-C12-C13 124°; C2-C12-C13-C14 152° | 1.13
- 5: O1-C2-C3-C4 -20°; C3-C4-C5-C6 106°; C4-C5-C6-C7 93°; O1-C2-C12-C13 -95°; C2-C12-C13-C14 24° | 2.55

O=C(/C=C\Cc1ccccc1)CCl:

- 1: O1-C2-C3-C4 -16°; C3-C4-C5-C6 106°; C4-C5-C6-C7 88°; O1-C2-C12-Cl13 132° | 0.00
- 2: O1-C2-C3-C4 -13°; C3-C4-C5-C6 105°; C4-C5-C6-C7 -83°; O1-C2-C12-Cl13 -121° | 0.76
- 3: O1-C2-C3-C4 15°; C3-C4-C5-C6 128°; C4-C5-C6-C7 105°; O1-C2-C12-Cl13 -129° | 1.98
- 4: O1-C2-C3-C4 -13°; C3-C4-C5-C6 -149°; C4-C5-C6-C7 -101°; O1-C2-C12-Cl13 131° | 2.43